One bond to hydrogen stretched or pressed: calculated positions (Å) and forces (meV/Å, ±9); atoms in the order of the SMILES, hydrogens last

molecule,bond,relaxed length (Å),length (Å),"force on H, away from its neighbour (meV/Å)",energy above the relaxed shape (meV)
C=C(C)[C@@H]1CC[C@@H]1OC,C3–H14,1.090,1.417,-4510,997

C=C(C)[C@@H]1CC[C@@H]1OC

atom,x (Å),y (Å),z (Å),Fx (meV/Å),Fy (meV/Å),Fz (meV/Å)
C1,-0.930,-1.518,-1.731,30,-26,-97
C2,-0.495,-0.390,-1.159,328,151,155
C3,0.416,0.545,-1.900,3105,195,1712
C4,-0.926,-0.045,0.236,-15,0,4
C5,-1.379,1.428,0.450,-16,23,-9
C6,0.007,1.763,1.047,-4,36,23
C7,0.224,0.265,1.251,36,-16,1
O8,1.520,-0.196,0.995,2,-18,96
C9,1.639,-1.581,1.254,0,1,-1
H10,-1.588,-2.198,-1.206,-24,21,-3
H11,-0.641,-1.782,-2.739,13,-16,24
H12,-0.012,1.547,-1.966,262,38,163
H13,0.589,0.186,-2.912,235,-10,88
H14,1.663,0.656,-1.237,-3959,-349,-2131
H15,-1.635,-0.798,0.580,6,13,-11
H16,-1.684,1.976,-0.439,4,-6,8
H17,-2.173,1.493,1.191,8,-4,-8
H18,0.692,2.147,0.294,-14,-17,5
H19,0.047,2.397,1.929,-4,-12,-5
H20,-0.091,-0.048,2.255,2,-4,-12
H21,1.428,-1.797,2.306,4,-4,-6
H22,0.956,-2.159,0.627,13,3,2
H23,2.662,-1.865,1.027,-13,3,0